**Conformers, calculated (gas phase, atoms numbered as in the SMILES, hydrogens last, ±0.4 kJ/mol)**

**C=C[C@H](Br)O/C=C/c1ccccc1**

| conformer | shape | ΔE (kJ/mol) |
| --- | --- | --- |
| 1 | C1-C2-C3-Br4 121°; C2-C3-O5-C6 -164°; C3-O5-C6-C7 -8°; C6-C7-C8-C9 -26° | 0.0 |
| 2 | C1-C2-C3-Br4 122°; C2-C3-O5-C6 -168°; C3-O5-C6-C7 -166°; C6-C7-C8-C9 -161° | 1.8 |
| 3 | C1-C2-C3-Br4 -110°; C2-C3-O5-C6 -172°; C3-O5-C6-C7 158°; C6-C7-C8-C9 -23° | 2.4 |
| 4 | C1-C2-C3-Br4 135°; C2-C3-O5-C6 62°; C3-O5-C6-C7 -173°; C6-C7-C8-C9 14° | 5.2 |
| 5 | C1-C2-C3-Br4 -112°; C2-C3-O5-C6 57°; C3-O5-C6-C7 -157°; C6-C7-C8-C9 -169° | 7.0 |

**C=C[C@H](Br)O/C=C\c1ccccc1**

| conformer | shape | ΔE (kJ/mol) |
| --- | --- | --- |
| 1 | C1-C2-C3-Br4 125°; C2-C3-O5-C6 -166°; C3-O5-C6-C7 177°; C6-C7-C8-C9 17° | 0.0 |
| 2 | C1-C2-C3-Br4 -111°; C2-C3-O5-C6 -170°; C3-O5-C6-C7 174°; C6-C7-C8-C9 -180° | 1.1 |
| 3 | C1-C2-C3-Br4 -109°; C2-C3-O5-C6 -171°; C3-O5-C6-C7 -174°; C6-C7-C8-C9 174° | 1.1 |
| 4 | C1-C2-C3-Br4 -112°; C2-C3-O5-C6 -171°; C3-O5-C6-C7 167°; C6-C7-C8-C9 -180° | 1.4 |
| 5 | C1-C2-C3-Br4 137°; C2-C3-O5-C6 63°; C3-O5-C6-C7 -168°; C6-C7-C8-C9 178° | 4.4 |

**C=C/C=C/C(=O)CC(F)F**

| conformer | shape | ΔE (kJ/mol) |
| --- | --- | --- |
| 1 | C1-C2-C3-C4 179°; C3-C4-C5-O6 177°; C4-C5-C7-C8 -166°; C5-C7-C8-F9 73° | 0.0 |
| 2 | C1-C2-C3-C4 -178°; C3-C4-C5-O6 -169°; C4-C5-C7-C8 -103°; C5-C7-C8-F9 67° | 1.2 |
| 3 | C1-C2-C3-C4 -180°; C3-C4-C5-O6 -2°; C4-C5-C7-C8 133°; C5-C7-C8-F9 -70° | 1.9 |
| 4 | C1-C2-C3-C4 -180°; C3-C4-C5-O6 173°; C4-C5-C7-C8 -73°; C5-C7-C8-F9 180° | 7.4 |
| 5 | C1-C2-C3-C4 180°; C3-C4-C5-O6 -2°; C4-C5-C7-C8 -68°; C5-C7-C8-F9 69° | 8.1 |

**C=C/C=C\C(=O)CC(F)F**

| conformer | shape | ΔE (kJ/mol) |
| --- | --- | --- |
| 1 | C1-C2-C3-C4 180°; C3-C4-C5-O6 -1°; C4-C5-C7-C8 -167°; C5-C7-C8-F9 73° | 0.0 |
| 2 | C1-C2-C3-C4 -180°; C3-C4-C5-O6 -3°; C4-C5-C7-C8 -70°; C5-C7-C8-F9 -49° | 7.7 |
| 3 | C1-C2-C3-C4 180°; C3-C4-C5-O6 170°; C4-C5-C7-C8 -167°; C5-C7-C8-F9 -171° | 9.3 |

**CC(=O)COC(=O)CCC#N**

| conformer | shape | ΔE (kJ/mol) |
| --- | --- | --- |
| 1 | C1-C2-C4-O5 175°; C2-C4-O5-C6 -71°; C4-O5-C6-O7 -8°; O5-C6-C8-C9 179°; C6-C8-C9-C10 -179° | 0.0 |
| 2 | C1-C2-C4-O5 -174°; C2-C4-O5-C6 71°; C4-O5-C6-O7 8°; O5-C6-C8-C9 -162°; C6-C8-C9-C10 70° | 0.9 |
| 3 | C1-C2-C4-O5 176°; C2-C4-O5-C6 -71°; C4-O5-C6-O7 -11°; O5-C6-C8-C9 -86°; C6-C8-C9-C10 179° | 2.3 |
| 4 | C1-C2-C4-O5 -6°; C2-C4-O5-C6 -78°; C4-O5-C6-O7 2°; O5-C6-C8-C9 -150°; C6-C8-C9-C10 65° | 3.5 |
| 5 | C1-C2-C4-O5 174°; C2-C4-O5-C6 -72°; C4-O5-C6-O7 -7°; O5-C6-C8-C9 -175°; C6-C8-C9-C10 72° | 6.4 |

**C[C@H]1C[C@H]2[C@H](CC[C@@H]2O[C@H]2CCS[C@H]2C(N)=O)N1**

| conformer | shape | ΔE (kJ/mol) |
| --- | --- | --- |
| 1 | C7-C8-O9-C10 172°; C8-O9-C10-C11 136°; S13-C14-C15-N16 12°; C14-C15-N16-H38 7° | 0.0 |
| 2 | C7-C8-O9-C10 171°; C8-O9-C10-C11 146°; S13-C14-C15-N16 20°; C14-C15-N16-H38 175° | 0.3 |
| 3 | C7-C8-O9-C10 171°; C8-O9-C10-C11 168°; S13-C14-C15-N16 31°; C14-C15-N16-H38 -22° | 4.4 |
| 4 | C7-C8-O9-C10 168°; C8-O9-C10-C11 122°; S13-C14-C15-N16 5°; C14-C15-N16-H38 12° | 7.2 |
| 5 | C7-C8-O9-C10 173°; C8-O9-C10-C11 134°; S13-C14-C15-N16 10°; C14-C15-N16-H38 8° | 7.2 |